# Computed conformers of COC(=O)c1cc(/C=C/OC(F)(F)F)nc(Br)c1N (isolated molecules, atoms numbered as in the SMILES, hydrogens last, ±0.4 kJ/mol)

conformer: shape | relative energy (kJ/mol)
- 1: C1-O2-C3-O4 1°; O2-C3-C5-C6 1°; C6-C7-C8-C9 180°; C8-C9-O10-C11 -177°; C9-O10-C11-F12 -180°; hydrogen bond N19-H···O4 1.94 Å | 0.00
- 2: C1-O2-C3-O4 0°; O2-C3-C5-C6 2°; C6-C7-C8-C9 -179°; C8-C9-O10-C11 1°; C9-O10-C11-F12 179°; hydrogen bond N19-H···O4 1.94 Å | 5.16
- 3: C1-O2-C3-O4 0°; O2-C3-C5-C6 1°; C6-C7-C8-C9 -16°; C8-C9-O10-C11 171°; C9-O10-C11-F12 61°; hydrogen bond N19-H···O4 1.94 Å | 8.23
- 4: C1-O2-C3-O4 0°; O2-C3-C5-C6 175°; C6-C7-C8-C9 -179°; C8-C9-O10-C11 -177°; C9-O10-C11-F12 179° | 11.69